**Calculated torsional energies (isolated molecules, the rest relaxed at each angle, atoms numbered as in the SMILES, hydrogens last, from a machine-learned potential, ±0.1 kcal/mol)**

**[SiH3]c1cccc(CC2CC2)c1**

C5-C6-C7-C8 angle (degrees): energy (kcal/mol)
-165: 0.3
-150: 0.4
-135: 0.4
-120: 0.3
-105: 0.1
-90: 0.0
-75: 0.1
-60: 0.3
-45: 0.4
-30: 0.4
-15: 0.4
0: 0.5
15: 0.4
30: 0.4
45: 0.4
60: 0.3
75: 0.1
90: 0.0
105: 0.1
120: 0.3
135: 0.4
150: 0.4
165: 0.3
180: 0.4

**CC[C@@H](Cl)S(C)(=O)=O**

C2-C3-S5-C6 angle (degrees): energy (kcal/mol)
-165: 0.0
-150: 0.7
-135: 2.1
-120: 3.1
-105: 3.0
-90: 2.0
-75: 1.2
-60: 1.2
-45: 1.7
-30: 3.3
-15: 5.7
0: 7.7
15: 8.0
30: 6.6
45: 5.2
60: 4.6
75: 4.4
90: 3.8
105: 4.5
120: 5.2
135: 4.4
150: 2.7
165: 1.1
180: 0.2